**Geometry (calculated, gas phase, Å, at the energy minimum)**

22
C8H9FN4
H 1.7796 -1.7543 0.8308
H 3.3079 1.4801 1.5249
H -4.5333 0.7968 -0.6759
C -3.6210 0.2855 -0.4066
C 2.0519 1.0217 0.0024
F -0.8503 0.9042 1.5672
H 1.7541 1.9955 -0.3709
C -1.7004 0.2886 0.7411
C -3.3157 -0.9674 -0.8967
N -2.7867 0.9252 0.4324
C 1.2236 -0.1314 -0.5333
N -2.1908 -1.6150 -0.5589
N -0.2256 -1.6626 0.7220
C 2.6482 0.0829 -0.9884
C 0.9312 -1.2438 0.3872
H 0.4339 0.1342 -1.2213
H 3.3796 -0.6139 -0.6053
N 2.4912 0.9073 1.3640
H -3.9840 -1.4786 -1.5750
C -1.3611 -0.9942 0.2631
H 1.7654 1.2164 1.9973
H 2.8024 0.4230 -2.0001
SMILES: N[C@H]1C[C@H]1/C=N\c1nccnc1F

22
C8H9FN4
H -0.9690 1.7303 -1.9826
C 2.3811 0.3364 2.6742
C -2.5002 -0.4087 -1.2143
N 0.9352 1.9988 1.7662
N -1.0136 -2.4161 -1.2758
H -1.4679 -3.0957 -1.8705
C -1.1453 -0.0065 -0.6746
H 2.9304 -0.0743 3.5083
F 1.8686 -0.4350 -0.6559
H -3.0048 0.2963 -1.8585
C -0.5593 1.2743 -1.0824
C -1.2795 -1.0828 -1.7321
N 0.3840 1.9141 -0.5101
C 1.6155 1.4783 2.7973
H -0.9571 -0.7947 -2.7277
H -3.1279 -0.9761 -0.5455
C 1.8005 0.1974 0.5180
N 2.4723 -0.3151 1.5023
C 1.0094 1.3602 0.6098
H 1.5408 2.0004 3.7406
H -0.8932 -0.3776 0.3078
H -0.0199 -2.6040 -1.2945
SMILES: N[C@H]1C[C@@H]1/C=N\c1nccnc1F

20
C6H9FO4
C -0.3594 0.9543 0.6168
H 0.3618 -2.8438 0.0408
C 0.2046 -0.4250 0.3677
C -1.1709 2.1594 -2.7208
O 0.6893 -3.2844 0.8389
H -1.9124 2.8966 -2.4235
F -0.6321 -2.2396 2.3556
H 1.1110 -0.3273 2.3214
O -0.0732 -1.0623 -0.6239
C 0.6664 -2.3743 1.8540
H 1.2660 -2.7673 2.6710
O -1.0939 1.4390 -0.4857
H 0.4553 1.6298 0.8816
H -0.5397 2.5482 -3.5110
C 1.1078 -0.9767 1.4472
C -0.3246 1.7779 -1.5494
H 2.1216 -1.0246 1.0480
O 0.8769 1.7582 -1.5129
H -1.7006 1.2749 -3.0698
H -1.0539 0.8869 1.4541
SMILES: CC(=O)OCC(=O)C[C@H](O)F

13
C4H5N3O
H -1.4115 -0.0657 -0.4156
H 0.1400 3.3055 0.2504
C 0.3364 1.1827 0.1663
N 0.3473 -3.4744 -0.1030
O 1.5042 1.2057 0.5055
C 0.2794 -1.2466 0.0084
H -0.8361 2.5206 -1.0168
C -0.3733 -0.0854 -0.1146
H -1.3443 2.4078 0.6602
N -0.3611 -2.4635 -0.2483
C -0.4712 2.4428 0.0079
H 1.3204 -1.2571 0.3110
N 0.8697 -4.4723 -0.0114
SMILES: CC(=O)/C=C/N=[N+]=[N-]

30
C10H14ClN3OS
H -2.1999 -1.7663 2.6665
H -0.8863 -1.3841 0.5685
C -1.2917 1.4973 -1.0625
C 2.5740 -0.7733 -1.0010
O 0.5565 0.6424 0.2990
H -0.6401 2.0984 -1.6944
H -1.0547 0.3821 2.2057
H -3.5127 -0.3635 -0.5887
C 4.7950 -1.0452 -0.9458
N 3.9934 0.9417 -0.1660
C -1.8668 -0.9187 0.7013
H -0.5613 2.3079 0.7847
H -2.7277 -1.8819 -1.0217
H 1.5753 -1.1249 -1.2265
N 5.0371 0.1499 -0.4267
Cl -3.0666 1.3939 1.5960
C -0.6863 1.3199 0.3263
H 5.6649 -1.6575 -1.1350
H -2.7691 -2.7730 1.3336
H -3.6810 -1.3378 1.8101
H -2.2390 2.0282 -0.9729
N 3.5984 -1.5666 -1.2546
H 1.9409 2.1701 0.5674
C 2.7776 0.4987 -0.4487
H 1.3652 1.9476 -1.0945
C 1.6337 1.4251 -0.1706
C -2.5492 -0.8700 -0.6599
S -1.5384 -0.0667 -1.9248
C -1.5622 0.4732 1.2479
C -2.6792 -1.7468 1.6875
SMILES: C[C@H]1CSC[C@H](OCc2cncnn2)[C@H]1Cl